# Geometry (calculated, gas phase, Å, at the energy minimum)

## OC[C@@]1(Oc2n[nH]c(B(O)O)n2)CC[C@@H]1C[C@H](O)c1cncnn1, C12H17BN6O5

Rotational constants (GHz): 0.288, 0.188, 0.131

41
OC[C@@]1(Oc2n[nH]c(B(O)O)n2)CC[C@@H]1C[C@H](O)c1cncnn1 C12H17BN6O5
O 3.2638 -0.6647 1.4932
C 2.9844 -1.6382 0.5172
C 1.6503 -1.4567 -0.1806
O 1.7543 -0.1692 -0.8141
C 0.7697 0.3457 -1.5487
N 0.5360 1.6524 -1.4739
N -0.4465 1.8046 -2.3878
C -0.7740 0.6360 -2.9554
B -1.8598 0.4036 -4.0523
O -2.0678 -0.8387 -4.5438
O -2.5697 1.4761 -4.4802
N -0.0052 -0.3228 -2.4362
C 1.2168 -2.6491 -1.0645
C -0.1531 -2.6798 -0.3449
C 0.3922 -1.6896 0.7106
C -0.4595 -0.5150 1.1474
C 0.3507 0.4754 1.9883
O 0.9264 -0.1836 3.1024
C -0.5174 1.6180 2.4349
C -0.8790 2.6668 1.5766
N -1.6795 3.6287 1.9921
C -2.0886 3.5049 3.2665
N -1.7598 2.5498 4.1219
N -0.9480 1.5828 3.6835
H 2.6330 -0.7422 2.2189
H 2.9993 -2.6477 0.9410
H 3.7779 -1.5704 -0.2274
H -0.8252 2.7147 -2.5837
H -1.4743 -1.4775 -4.1381
H -3.2107 1.2527 -5.1585
H 1.1968 -2.4586 -2.1314
H 1.8322 -3.5244 -0.8588
H -0.4861 -3.6440 0.0314
H -0.9369 -2.2367 -0.9554
H 0.7166 -2.2246 1.6043
H -0.8855 0.0044 0.2859
H -1.2963 -0.8807 1.7492
H 1.1686 0.8681 1.3804
H 0.3972 0.0529 3.8760
H -0.4922 2.7091 0.5646
H -2.7512 4.2673 3.6495

## OC[C@@]1(Oc2n[nH]c(B(O)O)n2)CC[C@H]1C[C@@H](O)c1cncnn1, C12H17BN6O5

Rotational constants (GHz): 0.354, 0.153, 0.124

41
OC[C@@]1(Oc2n[nH]c(B(O)O)n2)CC[C@H]1C[C@@H](O)c1cncnn1 C12H17BN6O5
O 0.7735 0.7214 -2.7433
C -0.6419 0.7384 -2.7613
C -1.2336 0.8092 -1.3678
O -0.6452 2.0099 -0.8290
C -0.5024 2.0868 0.5008
N 0.7062 2.2030 1.0277
N 0.4190 2.2863 2.3395
C -0.9019 2.2055 2.5596
B -1.6225 2.2509 3.9425
O -0.8623 2.3828 5.0571
O -2.9711 2.1623 4.0009
N -1.5248 2.0838 1.3856
C -2.7627 0.6821 -1.3887
C -2.5775 -0.8257 -1.0994
C -1.1663 -0.5080 -0.5539
C -0.0273 -1.4824 -0.7519
C 1.2290 -1.0286 -0.0033
O 1.0200 -1.0929 1.3905
C 2.4123 -1.8591 -0.4200
C 2.9585 -1.7847 -1.7126
N 3.9835 -2.5397 -2.0520
C 4.4267 -3.3545 -1.0777
N 3.9523 -3.4608 0.1519
N 2.9152 -2.6817 0.4821
H 1.0382 1.5016 -2.2461
H -1.0130 1.5949 -3.3321
H -0.9693 -0.1709 -3.2630
H 1.1564 2.3598 3.0180
H -1.3847 2.4027 5.8616
H -3.3500 2.0802 3.1208
H -3.1945 1.2013 -0.5369
H -3.2685 0.9786 -2.3063
H -2.5363 -1.4166 -2.0140
H -3.2732 -1.2899 -0.4063
H -1.2593 -0.2726 0.5066
H 0.1934 -1.6014 -1.8142
H -0.3098 -2.4626 -0.3586
H 1.4400 0.0121 -0.2608
H 1.5600 -1.8263 1.7146
H 2.5497 -1.1004 -2.4475
H 5.2643 -3.9949 -1.3134